## Computed electron affinities of radicals (gas phase, 298.15 K, machine-learned potential, ±0.5 kcal/mol)

radical: anion | electron affinity (kcal/mol)
O=C(O)[CH]NC(=O)OCO: O=C(O)[CH-]NC(=O)OCO | 43.8
O=C(O)C[N]C(=O)OCO: O=C(O)C[N-]C(=O)OCO | 89.5
[O]C(=O)CNC(=O)OCO: O=C([O-])CNC(=O)OCO | 96.2